Tautomers, calculated (isolated molecules, 298.15 K, ±1.5 kJ/mol)

tautomer A: tautomer B, ΔH (A to B) (kJ/mol), ΔG (A to B) (kJ/mol)
CCCC(S)=CCl: CCCC(=S)CCl, 7.1, 7.1
CCC=C(S)CCl: CCCC(=S)CCl, 5.3, 7.2
CC(C)CSC=CO: CC(C)CSCC=O, -18.0, -19.7
CC1CC1=C(O)O: CC1CC1C(=O)O, -164.5, -160.0
C=C1N=CC(OC)=CN1: COc1cnc(C)nc1, -115.4, -116.3
OC1=CC(C2CC2)CN1: O=C1CC(C2CC2)CN1, -111.4, -111.6
OC1=NCC(C2CC2)C1: O=C1CC(C2CC2)CN1, -49.0, -49.3